Binding of pairs of molecules, computed (isolated molecules, best geometry found, against the relaxed molecules far apart, ±0.1 kcal/mol):

pair                                              energy gained on contact (kcal/mol)  closest contact
ethylene (C=C) with chlorobenzene (Clc1ccccc1)    2.1                                  H···C 2.91 Å
NS(=O)(=O)CBr with pyridine (c1ccncc1)            11.0                                 H···N 1.97 Å
C=CCSC with benzonitrile (N#Cc1ccccc1)            5.3                                  H···N 2.58 Å
methanethiol (CS) with tetrahydrofuran (C1CCOC1)  4.4                                  H···O 2.41 Å
CCCC(=O)Br with uracil (O=c1cc[nH]c(=O)[nH]1)     8.7                                  Br···H 2.57 Å
O=C/C=C/CCl with pyridine (c1ccncc1)              5.5                                  H···N 2.42 Å
C=COCCCl with furan (c1ccoc1)                     3.7                                  H···C 2.60 Å
C=C[C@@H](C)CC with tetrahydrofuran (C1CCOC1)     3.2                                  H···H 2.44 Å

18
C=C and Clc1ccccc1, energy gained on contact 2.1 kcal/mol
C -0.1250 2.7371 0.9302
C -0.6223 1.6723 1.5544
H -0.1371 3.7167 1.3865
H 0.3088 2.6560 -0.0565
H -0.6083 0.6934 1.0959
H -1.0558 1.7513 2.5416
Cl 1.0198 -2.8888 1.7091
C 0.5487 -1.8781 0.3845
C 1.4764 -1.0061 -0.1692
C 1.0890 -0.1942 -1.2293
C -0.2087 -0.2548 -1.7250
C -1.1253 -1.1334 -1.1576
C -0.7517 -1.9520 -0.0977
H 2.4794 -0.9653 0.2277
H 1.8058 0.4877 -1.6642
H -0.5051 0.3797 -2.5475
H -2.1359 -1.1837 -1.5363
H -1.4529 -2.6379 0.3534

21
NS(=O)(=O)CBr and c1ccncc1, energy gained on contact 11.0 kcal/mol
N -0.0208 2.5227 0.0772
S 1.5741 2.3651 -0.1041
O 2.1680 3.6482 0.0521
O 1.7997 1.5697 -1.2696
C 2.1393 1.3171 1.2263
Br 1.7384 2.0435 2.9619
H -0.5067 1.6187 0.0765
H -0.2673 3.1437 0.8338
H 1.6427 0.3567 1.1322
H 3.2161 1.2232 1.1303
C -1.4560 -2.9221 -0.8799
C -1.9449 -2.4163 0.3178
C -1.6522 -1.1011 0.6505
N -0.9188 -0.2933 -0.1229
C -0.4517 -0.7899 -1.2751
C -0.6964 -2.0922 -1.6924
H -1.6621 -3.9419 -1.1720
H -2.5402 -3.0237 0.9830
H -2.0169 -0.6735 1.5752
H 0.1500 -0.1144 -1.8688
H -0.2944 -2.4403 -2.6320